Effects of one substituent (computed, gas phase, 298.15 K, from a machine-learned potential, ±0.02 eV)

Bond dissociation enthalpy

substituent: molecule; product; bond dissociation enthalpy (eV)
methoxy: CON1CCC(C(C)(C)C)C1; CON1[CH]CC(C(C)(C)C)C1 + [H]; 4.047
amino: CC(C)(C)C1CCN(N)C1; CC(C)(C)C1C[CH]N(N)C1 + [H]; 3.970
cyano: CC(C)(C)C1CCN(C#N)C1; CC(C)(C)C1C[CH]N(C#N)C1 + [H]; 4.038
vinyl: C=CN1CCC(C(C)(C)C)C1; C=CN1[CH]CC(C(C)(C)C)C1 + [H]; 3.865
carbamoyl: CC(C)(C)C1CCN(C(N)=O)C1; CC(C)(C)C1C[CH]N(C(N)=O)C1 + [H]; 3.944

substituent: molecule; product; bond dissociation enthalpy (eV)
ethyl: CCCOc1cccc(NC(C)=O)c1; CCCOc1[c]c(NC(C)=O)ccc1 + [H]; 4.885
formyl: CC(=O)Nc1cccc(OCC=O)c1; CC(=O)Nc1[c]c(OCC=O)ccc1 + [H]; 4.871
dimethylamino: CC(=O)Nc1cccc(OCN(C)C)c1; CC(=O)Nc1[c]c(OCN(C)C)ccc1 + [H]; 4.869
carboxy: CC(=O)Nc1cccc(OCC(=O)O)c1; CC(=O)Nc1[c]c(OCC(=O)O)ccc1 + [H]; 4.848
H: COc1cccc(NC(C)=O)c1; COc1[c]c(NC(C)=O)ccc1 + [H]; 4.885

Proton affinity

substituent: molecule; product; proton affinity (eV)
acetoxy: CC(=O)Oc1cnc(CO)cn1; CC(=O)Oc1cnc(CO)c[nH+]1; 9.461
cyclopropyl: OCc1cnc(C2CC2)cn1; OCc1c[nH+]c(C2CC2)cn1; 9.515
methoxy: COc1cnc(CO)cn1; COc1cnc(CO)c[nH+]1; 9.366
benzyl: OCc1cnc(Cc2ccccc2)cn1; OCc1c[nH+]c(Cc2ccccc2)cn1; 9.741
cyano: N#Cc1cnc(CO)cn1; N#Cc1cnc(CO)c[nH+]1; 8.758